# Torsional profiles, computed (isolated molecules, the rest relaxed at each angle, atoms numbered as in the SMILES, hydrogens last, ±0.1 kcal/mol)

## CC(=O)O[C@@H]1CCOC1=O

| C2-O4-C5-C6 angle (degrees) | relative energy (kcal/mol) |
| --- | --- |
| 0 | 6.3 |
| 15 | 5.3 |
| 30 | 3.6 |
| 45 | 1.5 |
| 60 | 0.0 |
| 75 | 0.2 |
| 90 | 1.7 |
| 105 | 3.9 |
| 120 | 5.7 |
| 135 | 6.8 |
| 150 | 6.3 |
| 165 | 4.7 |
| 180 | 2.9 |
| 195 | 1.7 |
| 210 | 1.1 |
| 225 | 0.9 |
| 240 | 0.7 |
| 255 | 0.4 |
| 270 | 0.0 |
| 285 | 0.1 |
| 300 | 1.4 |
| 315 | 3.6 |
| 330 | 5.7 |
| 345 | 6.6 |

## FC(F)(F)c1cnco1

| F1-C2-C5-C6 angle (degrees) | relative energy (kcal/mol) |
| --- | --- |
| 0 | 0.0 |
| 15 | 0.2 |
| 30 | 0.7 |
| 45 | 1.5 |
| 60 | 1.9 |
| 75 | 1.4 |
| 90 | 0.7 |
| 105 | 0.2 |
| 120 | 0.0 |
| 135 | 0.2 |
| 150 | 0.7 |
| 165 | 1.4 |
| 180 | 1.9 |
| 195 | 1.4 |
| 210 | 0.7 |
| 225 | 0.2 |
| 240 | 0.0 |
| 255 | 0.2 |
| 270 | 0.7 |
| 285 | 1.4 |
| 300 | 1.9 |
| 315 | 1.5 |
| 330 | 0.7 |
| 345 | 0.2 |

## C=CC[C@@H]1CC(=O)OC1=O

| C1-C2-C3-C4 angle (degrees) | relative energy (kcal/mol) |
| --- | --- |
| 0 | 2.1 |
| 15 | 1.9 |
| 30 | 2.2 |
| 45 | 2.5 |
| 60 | 2.3 |
| 75 | 1.5 |
| 90 | 1.0 |
| 105 | 0.8 |
| 120 | 1.0 |
| 135 | 1.6 |
| 150 | 2.4 |
| 165 | 3.1 |
| 180 | 3.1 |
| 195 | 2.4 |
| 210 | 1.4 |
| 225 | 0.5 |
| 240 | 0.0 |
| 255 | 0.2 |
| 270 | 0.9 |
| 285 | 2.3 |
| 300 | 3.7 |
| 315 | 4.1 |
| 330 | 3.6 |
| 345 | 2.8 |